# Deprotonation enthalpies of NNc1ccn[nH]1, computed (gas phase, 298.15 K, ±0.4 kcal/mol)

{"ion_formed": "NNc1ccn[n-]1", "atom": "N", "deprotonation_enthalpy_kcal_per_mol": 349.4}
{"ion_formed": "N[N-]c1ccn[nH]1", "atom": "N", "deprotonation_enthalpy_kcal_per_mol": 359.6}
{"ion_formed": "[NH-]Nc1ccn[nH]1", "atom": "N", "deprotonation_enthalpy_kcal_per_mol": 372.9}